Acidities (computed, gas phase, 298.15 K, ±0.019 eV)

CC(=O)Nc1ccc2c(C(F)(F)F)c[nH]c2c1:

ion formed: atom | deprotonation enthalpy (eV)
CC(=O)Nc1ccc2c(C(F)(F)F)c[n-]c2c1: N | 14.419
CC(=O)[N-]c1ccc2c(C(F)(F)F)c[nH]c2c1: N | 14.916
[CH2-]C(=O)Nc1ccc2c(C(F)(F)F)c[nH]c2c1: C | 15.853

C[SiH2]CN:

C[SiH2]C[NH-]: N | 16.937

C[Si](C)(C)C=CO:

C[Si](C)(C)C=C[O-]: O | 15.036